Computed geometry and vibrations (gas phase, Å, at the energy minimum)

CC(C)(C)[C@@H]1[C@H]2CCCN(CO)[C@@]21C(=O)Nc1cnc(NN)[nH]1, C15H26N6O2

49
CC(C)(C)[C@@H]1[C@H]2CCCN(CO)[C@@]21C(=O)Nc1cnc(NN)[nH]1
H -3.78 -0.40 -3.21
O 1.43 1.09 -0.24
N 2.33 1.54 2.23
H -2.71 -0.67 0.71
C 0.10 -0.86 -1.98
H 2.56 1.80 1.28
H -2.22 2.55 -1.64
H -1.08 0.54 -4.59
C -1.69 1.22 -4.00
C -2.12 -1.56 0.85
H -0.08 1.33 -1.84
C -1.99 0.62 -2.62
H 3.59 2.98 5.40
H 1.75 -3.41 -0.81
H -3.04 1.22 -0.82
C -0.65 0.42 -1.92
H -2.33 -1.35 -3.48
C 0.59 0.33 0.24
C 1.26 -2.45 -0.64
H 1.70 -2.06 -2.77
C 1.33 0.50 3.89
C 2.91 1.88 3.41
H -0.59 -1.62 -2.32
H -2.62 1.40 -4.54
C -2.79 1.63 -1.79
H -1.16 2.17 -3.91
H -0.67 -3.40 -1.02
H 0.69 -0.10 4.50
C -2.81 -0.65 -2.79
C 1.46 -1.50 -1.87
O -1.74 -1.54 2.25
C 1.32 0.66 2.54
N 2.35 1.29 4.44
H -3.72 1.89 -2.30
H -2.97 -1.16 -1.85
H -1.58 -2.45 2.54
N 0.50 0.09 1.57
H 1.74 -2.00 0.23
H 5.08 2.43 5.08
N 4.39 3.11 4.78
H -0.23 -0.53 1.91
H -0.20 -3.33 0.67
C -0.41 -0.40 -0.62
N -1.05 -1.55 -0.07
N 4.00 2.74 3.47
H 3.85 3.57 2.92
C -0.22 -2.76 -0.26
H -2.74 -2.45 0.68
H 2.26 -0.79 -1.67

Frequencies (harmonic, cm-1): 26, 34, 46, 67, 70, 82, 104, 117, 123, 146, 156, 175, 204, 209, 225, 232, 240, 253, 272, 275, 282, 287, 292, 306, 330, 367, 374, 376, 391, 413, 441, 470, 487, 504, 531, 566, 597, 603, 642, 653, 668, 681, 731, 750, 776, 780, 786, 805, 829, 849, 860, 866, 905, 933, 944, 950, 953, 960, 976, 979, 995, 998, 1024, 1024, 1042, 1053, 1054, 1075, 1095, 1137, 1168, 1170, 1186, 1194, 1211, 1227, 1234, 1246, 1256, 1262, 1284, 1288, 1293, 1314, 1316, 1329, 1352, 1360, 1361, 1373, 1384, 1399, 1402, 1411, 1426, 1428, 1439, 1468, 1484, 1488, 1489, 1491, 1493, 1503, 1507, 1509, 1512, 1520, 1524, 1528, 1558, 1614, 1677, 1687, 1708, 2984, 3024, 3026, 3030, 3033, 3042, 3056, 3064, 3099, 3101, 3102, 3103, 3107, 3107, 3117, 3127, 3132, 3144, 3159, 3265, 3450, 3451, 3548, 3561, 3600, 3845
Zero-point energy: 265.6 kcal/mol
Entropy at 298.15 K (vibrations below 60 cm^-1 counted as 60): 664.9 J/(mol K)
Rotational constants (GHz): 0.457, 0.141, 0.132

CCC(=O)/N=C/[C@@H]1CO1, C6H9NO2

18
CCC(=O)/N=C/[C@@H]1CO1
H 1.30 -2.06 1.84
H 0.52 0.91 1.30
H 0.77 0.33 3.79
C -0.58 0.01 -2.17
N -0.11 -0.69 0.13
C -0.83 0.22 -0.70
H 0.50 0.05 -2.32
C 0.50 -0.17 1.12
H -2.40 0.93 -2.88
C 1.22 -1.01 2.09
H 1.39 -1.34 4.25
H -1.03 2.02 -2.80
O 2.40 -0.41 2.64
C 1.27 -0.59 3.49
O -1.60 1.03 -0.25
H -1.12 0.81 -4.09
C -1.32 1.00 -3.04
H -0.87 -1.02 -2.39

Frequencies (harmonic, cm-1): 39, 58, 105, 122, 148, 216, 257, 322, 362, 421, 533, 595, 656, 811, 830, 865, 894, 932, 1002, 1018, 1091, 1098, 1111, 1161, 1166, 1173, 1217, 1261, 1285, 1335, 1390, 1426, 1439, 1465, 1503, 1510, 1527, 1708, 1770, 3045, 3057, 3064, 3082, 3116, 3135, 3139, 3179, 3215
Zero-point energy: 91.3 kcal/mol
Entropy at 298.15 K (vibrations below 60 cm^-1 counted as 60): 409.0 J/(mol K)
Rotational constants (GHz): 5.773, 0.640, 0.611

N#C[C@@H](CN)Cc1ccc(F)cc1, C10H11FN2

24
N#C[C@@H](CN)Cc1ccc(F)cc1
C -1.71 -0.93 2.01
C 1.02 -0.46 1.76
H -1.69 -1.17 -0.12
H -0.08 2.43 -1.84
C 0.27 -0.73 0.62
C 1.06 0.69 -1.31
C 0.91 -0.74 -0.74
C -0.92 -0.66 3.11
F -1.50 -0.63 4.33
C 0.43 -0.42 3.02
H 1.90 -1.19 -0.69
H -2.04 1.07 -2.48
C -0.28 1.40 -1.51
H -0.74 0.66 -3.36
H -2.76 -1.12 2.13
C -1.10 -0.97 0.76
H 1.01 -0.22 3.91
N 2.30 0.58 -3.62
H 0.31 -1.32 -1.44
H 1.66 1.29 -0.62
N -1.13 0.65 -2.43
H -0.78 1.46 -0.55
H 2.09 -0.29 1.67
C 1.78 0.64 -2.59

Frequencies (harmonic, cm-1): 38, 49, 64, 108, 147, 197, 201, 258, 305, 332, 375, 407, 423, 427, 485, 547, 556, 634, 646, 725, 776, 803, 835, 851, 862, 867, 931, 953, 960, 983, 1024, 1036, 1073, 1115, 1137, 1177, 1191, 1200, 1237, 1266, 1303, 1312, 1321, 1346, 1362, 1385, 1429, 1451, 1492, 1518, 1553, 1644, 1660, 1665, 2287, 3010, 3058, 3064, 3096, 3126, 3174, 3186, 3215, 3216, 3500, 3590
Zero-point energy: 121.7 kcal/mol
Entropy at 298.15 K (vibrations below 60 cm^-1 counted as 60): 458.9 J/(mol K)
Rotational constants (GHz): 2.042, 0.381, 0.345

NC[C@@H]1CC(=O)N(C2CC2)C1, C8H14N2O

25
NC[C@@H]1CC(=O)N(C2CC2)C1
H -3.21 -2.52 1.49
C 2.23 2.49 -0.13
H 0.28 -2.09 -1.55
H 0.19 -1.04 1.27
H -0.57 -0.95 -2.60
C 1.84 1.20 0.51
H 2.62 0.64 1.02
N -2.74 -1.70 1.13
C -0.21 -0.24 0.64
C -1.89 -2.04 -0.01
C -1.12 -0.82 -0.46
C -0.15 -1.09 -1.61
H 1.73 2.73 -1.05
C 1.41 2.50 1.13
H 0.37 2.77 1.05
N 0.84 0.42 -0.12
H -2.45 -2.45 -0.86
H 1.89 2.80 2.06
H -3.47 -1.06 0.84
H -0.73 0.47 1.28
O 1.89 0.15 -2.15
H -1.82 -0.04 -0.76
H 3.27 2.78 -0.08
H -1.19 -2.81 0.32
C 0.99 -0.11 -1.38

Frequencies (harmonic, cm-1): 59, 78, 94, 116, 162, 183, 214, 240, 341, 363, 409, 445, 505, 568, 631, 647, 755, 788, 837, 839, 879, 895, 932, 952, 970, 1033, 1035, 1060, 1068, 1073, 1110, 1127, 1133, 1162, 1174, 1198, 1200, 1225, 1265, 1269, 1288, 1307, 1314, 1360, 1388, 1413, 1436, 1455, 1468, 1475, 1514, 1518, 1533, 1660, 1773, 2987, 2998, 3025, 3043, 3063, 3113, 3130, 3132, 3149, 3165, 3240, 3260, 3504, 3590
Zero-point energy: 137.7 kcal/mol
Entropy at 298.15 K (vibrations below 60 cm^-1 counted as 60): 434.0 J/(mol K)
Rotational constants (GHz): 1.989, 0.704, 0.546

Cc1ccc2cccc(C(N)=O)c2c1, C12H11NO

25
Cc1ccc2cccc(C(N)=O)c2c1
C 0.10 0.17 -0.10
H 2.34 -0.19 -2.67
N -2.65 2.52 -0.53
O -1.61 2.12 1.43
C 0.34 -1.66 1.49
C -0.28 -0.49 1.09
H -0.40 -3.37 2.55
C 1.77 -1.58 -0.47
H -1.05 -0.06 1.70
C 1.54 0.25 -2.09
C 1.14 -0.39 -0.90
H -3.44 2.88 -0.03
H 1.24 1.90 -3.42
H 0.78 -2.43 3.44
C -0.53 1.37 -0.57
C 1.38 -2.20 0.69
H -0.86 -1.82 3.26
H -2.78 2.20 -1.47
C 0.93 1.40 -2.51
C -0.12 1.96 -1.74
C -1.63 2.01 0.22
H 2.56 -2.00 -1.07
H -0.59 2.87 -2.07
H 1.86 -3.11 1.01
C -0.06 -2.35 2.76

Frequencies (harmonic, cm-1): 61, 82, 94, 141, 163, 189, 273, 287, 337, 345, 378, 423, 443, 472, 510, 518, 573, 578, 614, 661, 707, 720, 765, 767, 809, 847, 864, 906, 914, 940, 981, 992, 1014, 1040, 1067, 1085, 1102, 1166, 1173, 1198, 1228, 1262, 1289, 1350, 1374, 1406, 1413, 1419, 1474, 1490, 1493, 1509, 1549, 1620, 1626, 1640, 1677, 1752, 3037, 3100, 3132, 3168, 3177, 3186, 3187, 3205, 3216, 3598, 3735
Zero-point energy: 126.5 kcal/mol
Entropy at 298.15 K (vibrations below 60 cm^-1 counted as 60): 449.4 J/(mol K)
Rotational constants (GHz): 1.005, 0.627, 0.398

CC(C)(C)[C@@H]1C[C@@H](O)CC[C@@H]1C(=O)O, C11H20O3

34
CC(C)(C)[C@@H]1C[C@@H](O)CC[C@@H]1C(=O)O
H 1.18 0.98 -1.41
H -0.87 3.51 1.35
C -0.82 0.07 1.26
O 0.31 1.70 2.68
C 1.72 -1.54 -1.25
H -0.45 -3.18 -1.13
C -0.89 0.87 -1.77
H 0.19 -2.52 1.67
O -2.06 0.83 -1.48
C 0.21 2.41 -0.16
H -1.89 2.47 0.35
C -0.86 1.45 1.90
H 2.61 -1.06 -0.85
H 0.37 1.02 3.36
H -1.28 0.78 -3.59
O -0.48 0.83 -3.06
C 0.58 -1.52 -0.24
H -1.74 1.52 2.55
H 1.26 0.18 0.83
H 1.45 -1.03 -2.18
H 0.12 3.18 -0.93
H 1.86 -1.97 1.46
H 1.97 -2.57 -1.51
H -0.73 -0.68 2.05
C 0.35 -0.07 0.28
C 1.00 -2.39 0.95
H 1.16 2.57 0.35
C -0.66 -2.14 -0.88
H -0.95 -1.64 -1.80
H 1.28 -3.39 0.60
C -0.93 2.54 0.85
C 0.27 1.02 -0.81
H -1.77 -0.10 0.75
H -1.52 -2.14 -0.20

Frequencies (harmonic, cm-1): 36, 49, 93, 117, 159, 185, 204, 236, 260, 274, 276, 287, 296, 324, 336, 362, 390, 403, 421, 448, 498, 526, 552, 645, 674, 710, 768, 787, 811, 850, 864, 902, 944, 949, 953, 958, 962, 1005, 1030, 1043, 1056, 1066, 1090, 1121, 1135, 1162, 1175, 1210, 1222, 1247, 1265, 1278, 1293, 1310, 1328, 1337, 1360, 1372, 1383, 1401, 1403, 1406, 1408, 1434, 1442, 1452, 1478, 1488, 1489, 1490, 1497, 1500, 1516, 1518, 1528, 1801, 3011, 3012, 3023, 3027, 3037, 3044, 3046, 3062, 3091, 3095, 3099, 3102, 3103, 3107, 3114, 3114, 3115, 3128, 3756, 3838
Zero-point energy: 190.4 kcal/mol
Entropy at 298.15 K (vibrations below 60 cm^-1 counted as 60): 495.7 J/(mol K)
Rotational constants (GHz): 0.811, 0.675, 0.465